## Dissociation curves of N-methylacetamide (CNC(C)=O) and bromomethane (CBr), C···Br (computed, gas phase, molecules kept rigid in the shapes that they have in contact, zero with the same shapes far apart, ±0.4 kJ/mol)

distance (Å): energy (kJ/mol)
3.19: -11
3.39: -21
3.59: -23
3.79: -22
3.99: -19
4.29: -15
4.59: -12
5.09: -7
5.59: -5
6.59: -2
7.59: -1
9.59: -1